Relaxed molecules, calculated positions (Å). Atoms in the order of the SMILES, hydrogens last

COC(=O)[C@H](C(N)=O)c1ccccc1

25
COC(=O)[C@H](C(N)=O)c1ccccc1
C 3.160 -1.701 0.776
O 2.306 -0.549 0.826
C 1.023 -0.816 1.066
O 0.604 -1.936 1.257
C 0.195 0.446 1.017
C -0.952 0.541 2.031
N -1.565 -0.614 2.363
O -1.295 1.635 2.437
C -0.368 0.636 -0.384
C -0.311 1.897 -0.972
C -0.850 2.107 -2.235
C -1.449 1.057 -2.922
C -1.509 -0.203 -2.337
C -0.975 -0.414 -1.072
H 3.145 -2.220 1.730
H 2.829 -2.378 -0.008
H 4.149 -1.317 0.561
H 0.847 1.287 1.236
H -2.310 -0.568 3.033
H -1.151 -1.494 2.106
H 0.147 2.715 -0.432
H -0.803 3.090 -2.681
H -1.867 1.218 -3.905
H -1.975 -1.024 -2.864
H -1.027 -1.396 -0.621

C=CO[C@H](/C=C\OC(C)=O)OC(C)=O

26
C=CO[C@H](/C=C\OC(C)=O)OC(C)=O
C -0.393 2.241 2.278
C 0.885 2.394 1.938
O 1.570 1.768 0.937
C 0.856 0.853 0.164
C 1.833 0.050 -0.618
C 1.760 -1.271 -0.734
O 0.769 -1.962 -0.078
C 0.606 -3.279 -0.399
C -0.530 -3.853 0.385
O 1.289 -3.853 -1.199
O 0.044 1.618 -0.746
C -1.241 1.233 -0.905
C -1.945 2.157 -1.852
O -1.735 0.286 -0.351
H -1.081 1.581 1.771
H -0.760 2.807 3.119
H 1.545 3.068 2.463
H 0.206 0.230 0.772
H 2.622 0.581 -1.130
H 2.434 -1.875 -1.321
H -1.426 -3.264 0.200
H -0.683 -4.885 0.097
H -0.306 -3.787 1.447
H -2.962 1.811 -2.003
H -1.410 2.191 -2.798
H -1.947 3.162 -1.436

C=C[C@H](S/C=C\P(C)C)[S@@](C)=O

27
C=C[C@H](S/C=C\P(C)C)[S@@](C)=O
C -0.826 -2.866 -2.345
C -0.123 -3.162 -1.254
C -0.109 -2.368 0.019
S -0.975 -0.790 0.007
C 0.094 0.161 -1.011
C 0.356 1.447 -0.741
P -0.153 2.296 0.780
C 0.478 3.976 0.388
C -1.944 2.577 0.463
S 1.655 -2.183 0.525
C 1.367 -1.480 2.151
O 2.131 -3.572 0.742
H -1.466 -1.996 -2.389
H -0.782 -3.508 -3.211
H 0.505 -4.044 -1.225
H -0.556 -2.950 0.829
H 0.474 -0.332 -1.897
H 0.968 1.994 -1.453
H 1.567 3.962 0.370
H 0.166 4.663 1.175
H 0.107 4.343 -0.569
H -2.120 3.027 -0.514
H -2.332 3.238 1.238
H -2.481 1.632 0.526
H 0.979 -0.468 2.059
H 0.681 -2.124 2.701
H 2.341 -1.474 2.634

O=C(/C=C(/O)CO)C[N+](=O)[O-]

18
O=C(/C=C(/O)CO)C[N+](=O)[O-]
O 1.606 0.754 0.322
C 0.451 0.989 -0.001
C -0.601 0.008 -0.091
C -0.367 -1.296 0.186
O -1.355 -2.178 0.078
C 0.963 -1.865 0.620
O 0.762 -3.253 0.868
C 0.137 2.456 -0.306
N -1.200 2.654 -0.915
O -1.284 2.521 -2.127
O -2.134 2.892 -0.162
H -1.599 0.292 -0.387
H -0.981 -3.044 0.306
H 1.309 -1.353 1.515
H 1.702 -1.692 -0.161
H 1.559 -3.732 0.644
H 0.875 2.827 -1.009
H 0.156 3.020 0.622